## Calculated bond dissociation enthalpies (gas phase, 298.15 K, ±2 kJ/mol)

### O=C(CO)Cc1ccco1

bond  radicals formed                              bond dissociation enthalpy (kJ/mol)
C-C   O=[C]Cc1ccco1 + [CH2]O                       350.2
C-O   [CH2]C(=O)Cc1ccco1 + hydroxyl radical, [OH]  376.1
C-C   O=[C]CO + [CH2]c1ccco1                       296.0
C-C   [CH2]C(=O)CO + [c]1ccco1                     442.0
C-H   O=C([CH]O)Cc1ccco1 + hydrogen atom, [H]      336.4
O-H   [O]CC(=O)Cc1ccco1 + hydrogen atom, [H]       451.3
C-H   O=C([CH]c1ccco1)CO + hydrogen atom, [H]      334.6
C-H   O=C(CO)Cc1[c]cco1 + hydrogen atom, [H]       502.4
C-H   O=C(CO)Cc1c[c]co1 + hydrogen atom, [H]       502.7
C-H   O=C(CO)Cc1cc[c]o1 + hydrogen atom, [H]       502.8

### c1ccc(Cc2cnc(C3CC3)nc2)cc1

bond  radicals formed                                     bond dissociation enthalpy (kJ/mol)
C-C   phenyl radical, [c]1ccccc1 + [CH2]c1cnc(C2CC2)nc1   379.4
C-C   benzyl radical, [CH2]c1ccccc1 + [c]1cnc(C2CC2)nc1   387.8
C-C   [c]1ncc(Cc2ccccc2)cn1 + [CH]1CC1                    475.9
C-H   [c]1ccc(Cc2cnc(C3CC3)nc2)cc1 + hydrogen atom, [H]   472.9
C-H   [c]1cccc(Cc2cnc(C3CC3)nc2)c1 + hydrogen atom, [H]   471.4
C-H   [c]1ccccc1Cc1cnc(C2CC2)nc1 + hydrogen atom, [H]     471.3
C-H   [CH](c1ccccc1)c1cnc(C2CC2)nc1 + hydrogen atom, [H]  346.8
C-H   [c]1nc(C2CC2)ncc1Cc1ccccc1 + hydrogen atom, [H]     442.8
C-H   c1ccc(Cc2cnc([C]3CC3)nc2)cc1 + hydrogen atom, [H]   431.5
C-H   [CH]1CC1c1ncc(Cc2ccccc2)cn1 + hydrogen atom, [H]    456.0

### C=CCOC=CC#N

bond  radicals formed                       bond dissociation enthalpy (kJ/mol)
C-C   vinyl radical, [CH]=C + [CH2]OC=CC#N  417.0
C-O   allyl radical, [CH2]C=C + N#CC=C[O]   210.8
C-O   C=CC[O] + [CH]=CC#N                   440.0
C-C   [CH]=COCC=C + [C]#N                   563.7
C-H   [CH]=CCOC=CC#N + hydrogen atom, [H]   470.1
C-H   C=[C]COC=CC#N + hydrogen atom, [H]    458.3
C-H   C=C[CH]OC=CC#N + hydrogen atom, [H]   349.7
C-H   C=CCO[C]=CC#N + hydrogen atom, [H]    465.5
C-H   C=CCOC=[C]C#N + hydrogen atom, [H]    454.4

### CC(C)(C)c1cscc1C#N

bond  radicals formed                              bond dissociation enthalpy (kJ/mol)
C-C   methyl radical, [CH3] + C[C](C)c1cscc1C#N    327.2
C-C   tert-butyl radical, C[C](C)C + N#Cc1[c]csc1  439.2
C-C   CC(C)(C)c1[c]csc1 + [C]#N                    569.0
C-H   [CH2]C(C)(C)c1cscc1C#N + hydrogen atom, [H]  427.8
C-H   CC(C)(C)c1[c]scc1C#N + hydrogen atom, [H]    492.2
C-H   CC(C)(C)c1cs[c]c1C#N + hydrogen atom, [H]    497.8